# Calculated conformers (gas phase, atoms numbered as in the SMILES, hydrogens last, ±0.4 kJ/mol)

## C#C[C@@]1(S(N)(=O)=O)C[C@H]2CCCNCC[C@@H]2C1

conformer  shape                                 energy above the lowest (kJ/mol)
1          C2-C3-S4-N5 57°; C3-S4-N5-H19 -100°   0.00
2          C2-C3-S4-N5 -59°; C3-S4-N5-H19 -128°  4.16
3          C2-C3-S4-N5 176°; C3-S4-N5-H19 -118°  7.14
4          C2-C3-S4-N5 57°; C3-S4-N5-H19 -101°   7.69
5          C2-C3-S4-N5 -55°; C3-S4-N5-H19 -69°   8.33

## C=C/C=C(/N)C(=O)c1ccccc1

conformer  shape                                                                     energy above the lowest (kJ/mol)
1          C1-C2-C3-C4 -180°; C3-C4-N5-H18 153°; C3-C4-C6-O7 -143°; C4-C6-C8-C9 29°  0.00
2          C1-C2-C3-C4 179°; C3-C4-N5-H18 25°; C3-C4-C6-O7 152°; C4-C6-C8-C9 151°    7.87
3          C1-C2-C3-C4 179°; C3-C4-N5-H18 -150°; C3-C4-C6-O7 45°; C4-C6-C8-C9 -158°  9.23

## C=C/C=C(\N)C(=O)c1ccccc1

conformer  shape                                                                    energy above the lowest (kJ/mol)
1          C1-C2-C3-C4 175°; C3-C4-N5-H18 -29°; C3-C4-C6-O7 160°; C4-C6-C8-C9 144°  0.00
2          C1-C2-C3-C4 26°; C3-C4-N5-H18 25°; C3-C4-C6-O7 -156°; C4-C6-C8-C9 -147°  4.90
3          C1-C2-C3-C4 -20°; C3-C4-N5-H18 -31°; C3-C4-C6-O7 -169°; C4-C6-C8-C9 50°  11.25
4          C1-C2-C3-C4 179°; C3-C4-N5-H18 -27°; C3-C4-C6-O7 27°; C4-C6-C8-C9 33°    18.23

## CCC/C=C/C(=O)CC(N)=O

conformer  shape                                                                                                                        energy above the lowest (kJ/mol)
1          C1-C2-C3-C4 -64°; C2-C3-C4-C5 120°; C4-C5-C6-O7 168°; C5-C6-C8-C9 86°; C6-C8-C9-N10 63°                                      0.00
2          C1-C2-C3-C4 -177°; C2-C3-C4-C5 -116°; C4-C5-C6-O7 -167°; C5-C6-C8-C9 -88°; C6-C8-C9-N10 -62°                                 0.45
3          C1-C2-C3-C4 178°; C2-C3-C4-C5 122°; C4-C5-C6-O7 -165°; C5-C6-C8-C9 -91°; C6-C8-C9-N10 -61°                                   0.74
4          C1-C2-C3-C4 178°; C2-C3-C4-C5 118°; C4-C5-C6-O7 178°; C5-C6-C8-C9 -170°; C6-C8-C9-N10 -19°; hydrogen bond N10-H···O7 1.92 Å  2.48
5          C1-C2-C3-C4 179°; C2-C3-C4-C5 121°; C4-C5-C6-O7 2°; C5-C6-C8-C9 155°; C6-C8-C9-N10 34°; hydrogen bond N10-H···O7 1.96 Å      3.00

## CCC/C=C\C(=O)CC(N)=O

conformer  shape                                                                                                                        energy above the lowest (kJ/mol)
1          C1-C2-C3-C4 179°; C2-C3-C4-C5 92°; C4-C5-C6-O7 -16°; C5-C6-C8-C9 -154°; C6-C8-C9-N10 -34°; hydrogen bond N10-H···O7 1.96 Å   0.00
2          C1-C2-C3-C4 179°; C2-C3-C4-C5 90°; C4-C5-C6-O7 -14°; C5-C6-C8-C9 -142°; C6-C8-C9-N10 -43°; hydrogen bond N10-H···O7 2.00 Å   0.14
3          C1-C2-C3-C4 -67°; C2-C3-C4-C5 109°; C4-C5-C6-O7 -15°; C5-C6-C8-C9 -156°; C6-C8-C9-N10 -33°; hydrogen bond N10-H···O7 1.96 Å  1.42
4          C1-C2-C3-C4 -68°; C2-C3-C4-C5 106°; C4-C5-C6-O7 -6°; C5-C6-C8-C9 155°; C6-C8-C9-N10 35°; hydrogen bond N10-H···O7 1.97 Å     1.56
5          C1-C2-C3-C4 178°; C2-C3-C4-C5 136°; C4-C5-C6-O7 16°; C5-C6-C8-C9 158°; C6-C8-C9-N10 31°; hydrogen bond N10-H···O7 1.95 Å     2.05

## COC[C@@H](CC=O)c1ccc([N+](=O)[O-])cc1

conformer  shape                                                                                      energy above the lowest (kJ/mol)
1          C1-O2-C3-C4 -179°; O2-C3-C4-C5 -49°; C3-C4-C5-C6 -65°; C4-C5-C6-O7 -7°; C3-C4-C8-C9 120°   0.00
2          C1-O2-C3-C4 180°; O2-C3-C4-C5 61°; C3-C4-C5-C6 -165°; C4-C5-C6-O7 7°; C3-C4-C8-C9 122°     0.67
3          C1-O2-C3-C4 -179°; O2-C3-C4-C5 -53°; C3-C4-C5-C6 -162°; C4-C5-C6-O7 10°; C3-C4-C8-C9 120°  0.76
4          C1-O2-C3-C4 79°; O2-C3-C4-C5 59°; C3-C4-C5-C6 -163°; C4-C5-C6-O7 10°; C3-C4-C8-C9 123°     4.62
5          C1-O2-C3-C4 83°; O2-C3-C4-C5 51°; C3-C4-C5-C6 -77°; C4-C5-C6-O7 -43°; C3-C4-C8-C9 -72°     4.63